# Computed geometry (isolated molecules, Å, at the energy minimum)

## OC[C@H]1CO[C@@H](C2CC2)C1, C8H14O2

Rotational constants (GHz): 2.214, 1.045, 0.913

24
OC[C@H]1CO[C@@H](C2CC2)C1 C8H14O2
C 1.89 -0.77 0.71
C 1.93 1.32 -0.69
C 0.20 -0.53 -0.97
H -0.33 -2.11 0.39
H 0.83 1.45 0.92
C -0.33 -1.01 0.39
H -2.01 -0.97 1.75
H 2.13 -1.84 0.66
H -2.51 -0.42 -1.25
O 1.04 2.02 0.17
H 2.97 1.51 -0.40
C -2.17 0.85 0.54
O 0.63 -0.58 1.35
H -1.51 1.52 0.00
H -2.76 1.32 1.30
H 0.10 -1.30 -1.73
C -1.69 -0.54 0.82
H 2.36 -0.64 -1.41
C -2.77 -0.31 -0.20
H -3.77 -0.61 0.05
C 1.68 -0.18 -0.69
H 1.78 1.72 -1.69
H 2.65 -0.26 1.29
H -0.33 0.36 -1.32

## CN(/C=N\O)[C@H]1C[C@H](C(=O)O)CS1, C7H12N2O3S

Rotational constants (GHz): 1.631, 0.369, 0.361

25
CN(/C=N\O)[C@H]1C[C@H](C(=O)O)CS1 C7H12N2O3S
H 2.02 1.36 -1.85
O 0.63 -1.77 3.65
S 1.48 -1.01 0.00
N 0.03 1.06 -1.18
H -1.44 -1.80 2.03
H 0.81 2.46 -2.53
C 0.16 -0.75 2.91
C 0.30 0.43 0.08
C -0.96 -0.09 0.78
C -0.56 0.25 -2.14
H 0.89 -2.86 1.42
H -1.66 -0.45 0.03
H -1.55 2.03 -4.31
H -0.28 -2.69 0.09
H 1.33 2.66 -0.85
H 1.07 -1.38 4.41
C -0.57 -1.25 1.68
C 0.32 -2.15 0.83
H 0.79 1.18 0.71
C 1.11 1.94 -1.64
H -1.43 0.72 1.33
H -0.61 -0.81 -1.93
N -1.11 0.57 -3.25
O -1.08 1.96 -3.48
O 0.31 0.40 3.22

## C[C@]1(NS(=O)(=O)c2nccnn2)CC[C@H]2C[C@@H](C(=O)O)C[C@@H]2C1, C14H20N4O4S

Rotational constants (GHz): 0.370, 0.232, 0.175

43
C[C@]1(NS(=O)(=O)c2nccnn2)CC[C@H]2C[C@@H](C(=O)O)C[C@@H]2C1 C14H20N4O4S
H -1.66 1.94 1.44
C -1.60 -1.24 0.37
O -0.76 0.68 -4.13
O 3.40 -0.17 1.00
H 1.76 1.64 1.67
H -2.14 -2.10 0.77
H -3.29 0.02 0.73
C 0.51 -1.45 1.88
H -1.01 -1.61 -0.46
H 3.95 -1.81 -1.47
C 2.88 -0.68 1.96
S -0.98 0.00 -2.90
C 2.77 -0.06 -1.99
H -0.90 2.01 -2.08
H 3.56 0.66 -1.88
C 2.99 -1.43 -1.76
H -1.29 -0.36 2.30
H -3.74 2.28 0.23
H 4.33 -1.82 2.25
H 1.52 -0.47 3.55
H 0.45 1.47 2.84
H 0.53 0.39 0.01
H -3.23 -0.61 -0.91
N 2.02 -2.32 -1.86
H -0.62 2.61 0.20
C -0.04 0.65 0.91
N 0.79 -1.88 -2.21
C -3.20 2.14 -0.71
C -0.69 -0.63 1.42
H -2.83 3.11 -1.03
H 0.96 -1.94 1.01
C 1.49 -0.39 2.47
N -1.32 1.13 -1.81
C 0.96 0.98 2.01
C -2.62 -0.20 -0.10
C -2.05 1.16 -0.52
O -1.90 -1.08 -2.79
H -3.89 1.77 -1.47
H 0.27 -2.23 2.60
N 1.58 0.37 -2.34
O 3.48 -1.65 2.67
C 0.65 -0.59 -2.43
C -1.08 1.69 0.55

## C[C@]1(NS(=O)(=O)c2nccnn2)CC[C@@H]2C[C@H](C(=O)O)C[C@@H]2C1, C14H20N4O4S

Rotational constants (GHz): 0.603, 0.119, 0.119

43
C[C@]1(NS(=O)(=O)c2nccnn2)CC[C@@H]2C[C@H](C(=O)O)C[C@@H]2C1 C14H20N4O4S
H -1.99 2.06 -5.42
C 1.19 1.28 5.78
H 0.17 2.40 0.47
O -1.59 1.18 -5.31
H 2.54 0.45 0.16
H 1.55 -1.17 1.45
H -2.71 -0.69 -2.14
H -0.91 0.95 -1.14
C 1.83 -0.92 -1.36
C 0.24 -0.18 3.89
N 2.04 0.82 4.87
H -0.62 1.56 1.80
H 1.15 1.74 1.79
H -1.25 -1.12 -4.58
C 0.58 -1.23 -2.18
H -0.81 -2.07 -0.74
H 1.62 1.90 6.56
N -0.67 0.25 4.76
H -2.07 -2.21 -2.73
O -2.43 1.54 -3.26
H 0.68 -2.23 -2.61
C -1.82 0.83 -4.02
H 2.69 -0.79 -2.02
S -0.32 -1.26 2.56
C -0.82 0.06 -0.51
C 0.40 0.27 0.39
C -0.17 1.00 5.73
H 2.05 -1.79 -0.74
H -0.86 1.37 6.48
C -0.72 -1.19 -1.38
O 0.05 -2.56 3.00
H 1.59 1.21 -1.10
H -1.72 0.02 0.10
C 0.27 1.57 1.17
N 0.59 -0.91 1.29
O -1.67 -0.91 2.28
C 0.31 -0.26 -3.34
H 0.96 -0.43 -4.19
C -1.81 -1.19 -2.46
C 1.66 0.31 -0.48
H 0.47 0.77 -3.01
C -1.18 -0.49 -3.69
N 1.54 0.06 3.89